Conformers, computed (gas phase, atoms numbered as in the SMILES, hydrogens last, ±0.1 kcal/mol)

C[S@](=O)CC(=O)SCOc1ccccc1

conformer: shape | energy above the lowest (kcal/mol)
1: C1-S2-C4-C5 -71°; S2-C4-C5-O6 -68°; C4-C5-S7-C8 -169°; C5-S7-C8-O9 111°; S7-C8-O9-C10 -66° | 0.00
2: C1-S2-C4-C5 -65°; S2-C4-C5-O6 -65°; C4-C5-S7-C8 -171°; C5-S7-C8-O9 110°; S7-C8-O9-C10 -68° | 0.01
3: C1-S2-C4-C5 -50°; S2-C4-C5-O6 109°; C4-C5-S7-C8 167°; C5-S7-C8-O9 -79°; S7-C8-O9-C10 -72° | 1.36
4: C1-S2-C4-C5 75°; S2-C4-C5-O6 -66°; C4-C5-S7-C8 -173°; C5-S7-C8-O9 133°; S7-C8-O9-C10 -73° | 1.63
5: C1-S2-C4-C5 -61°; S2-C4-C5-O6 -56°; C4-C5-S7-C8 179°; C5-S7-C8-O9 -92°; S7-C8-O9-C10 -75° | 2.22

CN(CO[C@H]1C[C@@H]2NNCCC[C@H]2N1)c1cnsn1

1: C1-N2-C3-O4 -77°; N2-C3-O4-C5 169°; C3-O4-C5-C6 180°; C1-N2-C15-C16 164° | 0.00
2: C1-N2-C3-O4 -74°; N2-C3-O4-C5 -159°; C3-O4-C5-C6 -59°; C1-N2-C15-C16 164° | 0.18
3: C1-N2-C3-O4 56°; N2-C3-O4-C5 67°; C3-O4-C5-C6 79°; C1-N2-C15-C16 11° | 1.65
4: C1-N2-C3-O4 -76°; N2-C3-O4-C5 -176°; C3-O4-C5-C6 81°; C1-N2-C15-C16 165° | 3.07
5: C1-N2-C3-O4 -135°; N2-C3-O4-C5 72°; C3-O4-C5-C6 90°; C1-N2-C15-C16 -172° | 3.22

FC(F)c1snnc1Cl

1: F1-C2-C4-S5 58° | 0.00
2: F1-C2-C4-S5 -75° | 0.00
3: F1-C2-C4-S5 -122° | 2.15

C[C@H]1CC[C@@]2([C@H](Br)C(=O)Oc3ccn[nH]3)CNCN[C@@H]2CCN1

1: C4-C5-C6-Br7 49°; C5-C6-C8-O9 -108°; C6-C8-O10-C11 -174°; C8-O10-C11-C12 173°; C4 on C5 equatorial; C6 on C5 axial; C21 on C20 equatorial; hydrogen bond N15-H···O9 2.09 Å | 0.00
2: C4-C5-C6-Br7 -60°; C5-C6-C8-O9 73°; C6-C8-O10-C11 178°; C8-O10-C11-C12 -172°; C4 on C5 equatorial; C6 on C5 axial; C21 on C20 equatorial; hydrogen bond N15-H···O9 2.09 Å; hydrogen bond N19-H···O9 2.14 Å | 1.85
3: C4-C5-C6-Br7 54°; C5-C6-C8-O9 79°; C6-C8-O10-C11 171°; C8-O10-C11-C12 13°; C4 on C5 equatorial; C6 on C5 axial; C21 on C20 equatorial | 1.88
4: C4-C5-C6-Br7 46°; C5-C6-C8-O9 74°; C6-C8-O10-C11 174°; C8-O10-C11-C12 -172°; C4 on C5 equatorial; C6 on C5 axial; C21 on C20 equatorial; hydrogen bond N15-H···O9 2.08 Å | 2.73
5: C4-C5-C6-Br7 -77°; C5-C6-C8-O9 -108°; C6-C8-O10-C11 -170°; C8-O10-C11-C12 171°; C4 on C5 equatorial; C6 on C5 axial; C21 on C20 equatorial; hydrogen bond N15-H···O9 2.08 Å | 3.76